Bond dissociation enthalpies, computed (isolated molecules, 298.15 K, some bonds left out, from a machine-learned potential, ±2 kJ/mol):

CC(=O)CCC(Cl)=C=O:

bond	radicals formed	bond dissociation enthalpy (kJ/mol)
C-H	[CH2]C(=O)CCC(Cl)=C=O + hydrogen atom, [H]	403.2
C-H	CC(=O)[CH]CC(Cl)=C=O + hydrogen atom, [H]	393.2
C-C	[CH2]CC(C)=O + O=C=[C]Cl	385.7
C-H	CC(=O)C[CH]C(Cl)=C=O + hydrogen atom, [H]	379.1
C-C	methyl radical, [CH3] + O=[C]CCC(Cl)=C=O	358.3
C-C	acetyl radical, C[C]=O + [CH2]CC(Cl)=C=O	357.1
C-Cl	CC(=O)CC[C]=C=O + chlorine atom, [Cl]	330.8
C-C	[CH2]C(C)=O + [CH2]C(Cl)=C=O	310.6

C=Cc1ccc2nc(N(C)C)[nH]c2c1:

bond	radicals formed	bond dissociation enthalpy (kJ/mol)
C-C	vinyl radical, [CH]=C + CN(C)c1nc2cc[c]cc2[nH]1	487.5
C-H	C=Cc1c[c]c2nc(N(C)C)[nH]c2c1 + hydrogen atom, [H]	478.3
C-H	C=Cc1[c]c2[nH]c(N(C)C)nc2cc1 + hydrogen atom, [H]	472.6
C-H	C=Cc1[c]cc2nc(N(C)C)[nH]c2c1 + hydrogen atom, [H]	470.4
C-H	[CH]=Cc1ccc2nc(N(C)C)[nH]c2c1 + hydrogen atom, [H]	463.2
C-N	C=Cc1ccc2n[c][nH]c2c1 + C[N]C	436.4
C-H	C=[C]c1ccc2nc(N(C)C)[nH]c2c1 + hydrogen atom, [H]	431.0
C-H	[CH2]N(C)c1nc2ccc(C=C)cc2[nH]1 + hydrogen atom, [H]	381.6
N-H	C=Cc1ccc2c(c1)[N]C(N(C)C)=N2 + hydrogen atom, [H]	341.2
C-N	C=Cc1ccc2nc([N]C)[nH]c2c1 + methyl radical, [CH3]	281.1

CCCS:

bond	radicals formed	bond dissociation enthalpy (kJ/mol)
C-H	[CH2]CCS + hydrogen atom, [H]	424.3
C-H	C[CH]CS + hydrogen atom, [H]	408.4
C-H	CC[CH]S + hydrogen atom, [H]	393.4
C-C	methyl radical, [CH3] + [CH2]CS	371.4
S-H	CCC[S] + hydrogen atom, [H]	363.5
C-C	ethyl radical, [CH2]C + [CH2]S	346.6
C-S	[CH2]CC + sulfanyl radical, [SH]	312.7

O=C(O)C1C=C(c2ccc([N+](=O)[O-])cc2)C1:

bond	radicals formed	bond dissociation enthalpy (kJ/mol)
C-C	O=C(O)C1C=[C]C1 + O=[N+]([O-])c1cc[c]cc1	510.0
C-H	O=C(O)C1C=C(c2c[c]c([N+](=O)[O-])cc2)C1 + hydrogen atom, [H]	483.5
C-H	O=C(O)C1C=C(c2[c]cc([N+](=O)[O-])cc2)C1 + hydrogen atom, [H]	475.9
C-H	O=C(O)C1[C]=C(c2ccc([N+](=O)[O-])cc2)C1 + hydrogen atom, [H]	472.2
O-H	[O]C(=O)C1C=C(c2ccc([N+](=O)[O-])cc2)C1 + hydrogen atom, [H]	459.5
C-O	O=[C]C1C=C(c2ccc([N+](=O)[O-])cc2)C1 + hydroxyl radical, [OH]	456.8
C-H	O=C(O)C1[CH]C(c2ccc([N+](=O)[O-])cc2)=C1 + hydrogen atom, [H]	390.4
C-H	O=C(O)[C]1C=C(c2ccc([N+](=O)[O-])cc2)C1 + hydrogen atom, [H]	341.2
C-C	O=[C]O + O=[N+]([O-])c1ccc(C2=C[CH]C2)cc1	323.1

COC1CCC(C(=O)O)C1:

bond	radicals formed	bond dissociation enthalpy (kJ/mol)
C-O	COC1CCC([C]=O)C1 + hydroxyl radical, [OH]	456.0
O-H	COC1CCC(C([O])=O)C1 + hydrogen atom, [H]	453.2
C-H	COC1[CH]C(C(=O)O)CC1 + hydrogen atom, [H]	415.3
C-H	COC1[CH]CC(C(=O)O)C1 + hydrogen atom, [H]	409.9
C-H	COC1C[CH]C(C(=O)O)C1 + hydrogen atom, [H]	408.0
C-H	[CH2]OC1CCC(C(=O)O)C1 + hydrogen atom, [H]	401.5
C-H	CO[C]1CCC(C(=O)O)C1 + hydrogen atom, [H]	398.4
C-C	COC1C[CH]CC1 + O=[C]O	379.2
C-H	COC1CC[C](C(=O)O)C1 + hydrogen atom, [H]	372.7
C-O	methoxy radical, C[O] + O=C(O)C1C[CH]CC1	356.2
C-O	methyl radical, [CH3] + [O]C1CCC(C(=O)O)C1	350.0

C[Si](C)(C)C1CCOCC1:

bond	radicals formed	bond dissociation enthalpy (kJ/mol)
C-H	[CH2][Si](C)(C)C1CCOCC1 + hydrogen atom, [H]	423.1
C-H	C[Si](C)(C)C1C[CH]OCC1 + hydrogen atom, [H]	402.1
C-H	C[Si](C)(C)[C]1CCOCC1 + hydrogen atom, [H]	395.3
C-Si	methyl radical, [CH3] + C[Si](C)C1CCOCC1	388.5
C-Si	C[Si](C)C + [CH]1CCOCC1	365.9

CCc1ccc2ccc(S)nc2c1:

bond	radicals formed	bond dissociation enthalpy (kJ/mol)
C-H	CCc1[c]c2nc(S)ccc2cc1 + hydrogen atom, [H]	480.6
C-H	CCc1ccc2c[c]c(S)nc2c1 + hydrogen atom, [H]	475.5
C-H	CCc1[c]cc2ccc(S)nc2c1 + hydrogen atom, [H]	472.5
C-H	CCc1c[c]c2ccc(S)nc2c1 + hydrogen atom, [H]	471.8
C-H	CCc1ccc2[c]cc(S)nc2c1 + hydrogen atom, [H]	470.8
C-C	ethyl radical, [CH2]C + Sc1ccc2cc[c]cc2n1	429.7
C-H	[CH2]Cc1ccc2ccc(S)nc2c1 + hydrogen atom, [H]	425.2
S-H	CCc1ccc2ccc([S])nc2c1 + hydrogen atom, [H]	362.9
C-H	C[CH]c1ccc2ccc(S)nc2c1 + hydrogen atom, [H]	361.9
C-S	CCc1ccc2cc[c]nc2c1 + sulfanyl radical, [SH]	354.0
C-C	methyl radical, [CH3] + [CH2]c1ccc2ccc(S)nc2c1	322.5

O=[N+]([O-])Cc1cccs1:

bond	radicals formed	bond dissociation enthalpy (kJ/mol)
C-H	O=[N+]([O-])Cc1cc[c]s1 + hydrogen atom, [H]	493.1
C-H	O=[N+]([O-])Cc1c[c]cs1 + hydrogen atom, [H]	485.4
C-H	O=[N+]([O-])Cc1[c]ccs1 + hydrogen atom, [H]	485.4
C-C	[CH2][N+](=O)[O-] + [c]1cccs1	445.2
C-H	O=[N+]([O-])[CH]c1cccs1 + hydrogen atom, [H]	341.2
C-N	O=[N+][O-] + [CH2]c1cccs1	186.7